Effects of one substituent (calculated, isolated molecules, 298.15 K, ±0.03 eV)

Bond dissociation enthalpy:

substituent	molecule	product	bond dissociation enthalpy (eV)
2-furyl	CN(C)CC(=N)OCc1ccco1	CN(C)CC(=N)O[CH]c1ccco1 + [H]	3.826
4-methylphenyl	Cc1ccc(COC(=N)CN(C)C)cc1	Cc1ccc([CH]OC(=N)CN(C)C)cc1 + [H]	3.933
dimethylamino	CN(C)COC(=N)CN(C)C	CN(C)[CH]OC(=N)CN(C)C + [H]	4.168
allyl	C=CCCOC(=N)CN(C)C	C=CC[CH]OC(=N)CN(C)C + [H]	4.254
amino	CN(C)CC(=N)OCN	CN(C)CC(=N)O[CH]N + [H]	4.285
H	COC(=N)CN(C)C	[CH2]OC(=N)CN(C)C + [H]	4.296
bromo	CN(C)CC(=N)OCBr	CN(C)CC(=N)O[CH]Br + [H]	4.309

Deprotonation enthalpy:

substituent	molecule	product	deprotonation enthalpy (eV)
azidocarbonyl	[N-]=[N+]=NC(=O)CC(O)CCN	[N-]=[N+]=NC(=O)[CH-]C(O)CCN	14.992
nitro	NCCC(O)C[N+](=O)[O-]	NCCC(O)[CH-][N+](=O)[O-]	15.051
formyl	NCCC(O)CC=O	NCCC(O)[CH-]C=O	15.356
acetyl	CC(=O)CC(O)CCN	CC(=O)[CH-]C(O)CCN	15.388
carboxy	NCCC(O)CC(=O)O	NCCC(O)[CH-]C(=O)O	15.624
methylsulfonyl	CS(=O)(=O)CC(O)CCN	CS(=O)(=O)[CH-]C(O)CCN	15.740
methoxycarbonyl	COC(=O)CC(O)CCN	COC(=O)[CH-]C(O)CCN	15.815
cyano	N#CCC(O)CCN	N#C[CH-]C(O)CCN	15.848
carbamoyl	NCCC(O)CC(N)=O	NCCC(O)[CH-]C(N)=O	15.913

Proton affinity:

substituent	molecule	product	proton affinity (eV)
nitro	CC(=O)Nc1cc([N+](=O)[O-])[nH]n1	CC(=O)Nc1cc([N+](=O)[O-])[nH][nH+]1	9.071
cyano	CC(=O)Nc1cc(C#N)[nH]n1	CC(=O)Nc1cc(C#N)[nH][nH+]1	9.126
trifluoromethyl	CC(=O)Nc1cc(C(F)(F)F)[nH]n1	CC(=O)Nc1cc(C(F)(F)F)[nH][nH+]1	9.307
methylsulfonyl	CC(=O)Nc1cc(S(C)(=O)=O)[nH]n1	CC(=O)Nc1cc(S(C)(=O)=O)[nH][nH+]1	9.342
formyl	CC(=O)Nc1cc(C=O)[nH]n1	CC(=O)Nc1cc(C=O)[nH][nH+]1	9.371
carboxy	CC(=O)Nc1cc(C(=O)O)[nH]n1	CC(=O)Nc1cc(C(=O)O)[nH][nH+]1	9.458
fluoro	CC(=O)Nc1cc(F)[nH]n1	CC(=O)Nc1cc(F)[nH][nH+]1	9.486
acetyl	CC(=O)Nc1cc(C(C)=O)[nH]n1	CC(=O)Nc1cc(C(C)=O)[nH][nH+]1	9.508
chloro	CC(=O)Nc1cc(Cl)[nH]n1	CC(=O)Nc1cc(Cl)[nH][nH+]1	9.516
carbamoyl	CC(=O)Nc1cc(C(N)=O)[nH]n1	CC(=O)Nc1cc(C(N)=O)[nH][nH+]1	9.534
bromo	CC(=O)Nc1cc(Br)[nH]n1	CC(=O)Nc1cc(Br)[nH][nH+]1	9.540
methoxycarbonyl	COC(=O)c1cc(NC(C)=O)n[nH]1	COC(=O)c1cc(NC(C)=O)[nH+][nH]1	9.578
ethynyl	C#Cc1cc(NC(C)=O)n[nH]1	C#Cc1cc(NC(C)=O)[nH+][nH]1	9.619
mercapto	CC(=O)Nc1cc(S)[nH]n1	CC(=O)Nc1cc(S)[nH][nH+]1	9.632
H	CC(=O)Nc1cc[nH]n1	CC(=O)Nc1cc[nH][nH+]1	9.681
hydroxy	CC(=O)Nc1cc(O)[nH]n1	CC(=O)Nc1cc(O)[nH][nH+]1	9.776
vinyl	C=Cc1cc(NC(C)=O)n[nH]1	C=Cc1cc(NC(C)=O)[nH+][nH]1	9.800
methylthio	CSc1cc(NC(C)=O)n[nH]1	CSc1cc(NC(C)=O)[nH+][nH]1	9.825
methyl	CC(=O)Nc1cc(C)[nH]n1	CC(=O)Nc1cc(C)[nH][nH+]1	9.858
acetoxy	CC(=O)Nc1cc(OC(C)=O)[nH]n1	CC(=O)Nc1cc(OC(C)=O)[nH][nH+]1	9.860
phenyl	CC(=O)Nc1cc(-c2ccccc2)[nH]n1	CC(=O)Nc1cc(-c2ccccc2)[nH][nH+]1	9.871
methoxy	COc1cc(NC(C)=O)n[nH]1	COc1cc(NC(C)=O)[nH+][nH]1	9.886
hydroxymethyl	CC(=O)Nc1cc(CO)[nH]n1	CC(=O)Nc1cc(CO)[nH][nH+]1	9.910
ethyl	CCc1cc(NC(C)=O)n[nH]1	CCc1cc(NC(C)=O)[nH+][nH]1	9.916
isopropyl	CC(=O)Nc1cc(C(C)C)[nH]n1	CC(=O)Nc1cc(C(C)C)[nH][nH+]1	9.928
cyclopropyl	CC(=O)Nc1cc(C2CC2)[nH]n1	CC(=O)Nc1cc(C2CC2)[nH][nH+]1	9.942
tert-butyl	CC(=O)Nc1cc(C(C)(C)C)[nH]n1	CC(=O)Nc1cc(C(C)(C)C)[nH][nH+]1	9.968
benzyl	CC(=O)Nc1cc(Cc2ccccc2)[nH]n1	CC(=O)Nc1cc(Cc2ccccc2)[nH][nH+]1	10.010
amino	CC(=O)Nc1cc(N)[nH]n1	CC(=O)Nc1cc(N)[nH][nH+]1	10.011
aminomethyl	CC(=O)Nc1cc(CN)[nH]n1	CC(=O)Nc1cc(CN)[nH][nH+]1	10.013
dimethylamino	CC(=O)Nc1cc(N(C)C)[nH]n1	CC(=O)Nc1cc(N(C)C)[nH][nH+]1	10.201